Enthalpies of homolysis, calculated (gas phase, 298.15 K, some bonds left out, ±0.5 kcal/mol):

CC(=O)CC(O)C=O:

| bond | radicals formed | enthalpy of homolysis (kcal/mol) |
| --- | --- | --- |
| C-C | [CH3] + O=[C]CC(O)C=O | 86.5 |
| C-C | C[C]=O + [CH2]C(O)C=O | 84.9 |
| C-C | [CH2]C(C)=O + O=C[CH]O | 65.9 |
| C-O | CC(=O)C[CH]C=O + [OH] | 88.0 |
| C-C | CC(=O)C[CH]O + [CH]=O | 79.2 |
| C-H | [CH2]C(=O)CC(O)C=O + [H] | 96.5 |
| C-H | CC(=O)[CH]C(O)C=O + [H] | 93.1 |
| C-H | CC(=O)C[C](O)C=O + [H] | 79.1 |
| O-H | CC(=O)CC([O])C=O + [H] | 107.2 |
| C-H | CC(=O)CC(O)[C]=O + [H] | 90.7 |

CC(=O)CC(O)CC(=O)CCc1ccccc1:

| bond | radicals formed | enthalpy of homolysis (kcal/mol) |
| --- | --- | --- |
| C-C | [CH3] + O=[C]CC(O)CC(=O)CCc1ccccc1 | 87.2 |
| C-C | C[C]=O + [CH2]C(O)CC(=O)CCc1ccccc1 | 87.9 |
| C-C | [CH2]C(C)=O + O=C(C[CH]O)CCc1ccccc1 | 84.0 |
| C-O | CC(=O)C[CH]CC(=O)CCc1ccccc1 + [OH] | 97.2 |
| C-C | CC(=O)C[CH]O + [CH2]C(=O)CCc1ccccc1 | 84.0 |
| C-C | [CH2]C(O)CC(C)=O + O=[C]CCc1ccccc1 | 88.0 |
| C-C | CC(=O)CC(O)C[C]=O + [CH2]Cc1ccccc1 | 87.8 |
| C-C | [CH2]C(=O)CC(O)CC(C)=O + [CH2]c1ccccc1 | 74.7 |
| C-C | [CH2]CC(=O)CC(O)CC(C)=O + [c]1ccccc1 | 105.3 |
| C-H | [CH2]C(=O)CC(O)CC(=O)CCc1ccccc1 + [H] | 98.2 |
| C-H | CC(=O)[CH]C(O)CC(=O)CCc1ccccc1 + [H] | 94.4 |
| C-H | CC(=O)C[C](O)CC(=O)CCc1ccccc1 + [H] | 91.5 |
| O-H | CC(=O)CC([O])CC(=O)CCc1ccccc1 + [H] | 109.7 |
| C-H | CC(=O)CC(O)[CH]C(=O)CCc1ccccc1 + [H] | 94.2 |
| C-H | CC(=O)CC(O)CC(=O)[CH]Cc1ccccc1 + [H] | 92.7 |
| C-H | CC(=O)CC(O)CC(=O)C[CH]c1ccccc1 + [H] | 90.2 |
| C-H | CC(=O)CC(O)CC(=O)CCc1[c]cccc1 + [H] | 112.7 |
| C-H | CC(=O)CC(O)CC(=O)CCc1c[c]ccc1 + [H] | 112.7 |
| C-H | CC(=O)CC(O)CC(=O)CCc1cc[c]cc1 + [H] | 112.7 |

CC(=O)CC(O)F:

| bond | radicals formed | enthalpy of homolysis (kcal/mol) |
| --- | --- | --- |
| C-C | [CH3] + O=[C]CC(O)F | 86.8 |
| C-C | C[C]=O + [CH2]C(O)F | 86.6 |
| C-C | [CH2]C(C)=O + O[CH]F | 87.9 |
| C-O | CC(=O)C[CH]F + [OH] | 106.4 |
| C-F | CC(=O)C[CH]O + [F] | 117.2 |
| C-H | [CH2]C(=O)CC(O)F + [H] | 96.2 |
| C-H | CC(=O)[CH]C(O)F + [H] | 96.0 |
| C-H | CC(=O)C[C](O)F + [H] | 98.1 |
| O-H | CC(=O)CC([O])F + [H] | 107.4 |

CC(=O)CC(O)NC(C)=O:

| bond | radicals formed | enthalpy of homolysis (kcal/mol) |
| --- | --- | --- |
| C-C | [CH3] + CC(=O)NC(O)C[C]=O | 87.7 |
| C-C | C[C]=O + [CH2]C(O)NC(C)=O | 87.2 |
| C-C | [CH2]C(C)=O + CC(=O)N[CH]O | 82.2 |
| C-O | CC(=O)C[CH]NC(C)=O + [OH] | 95.5 |
| C-N | CC(=O)C[CH]O + CC([NH])=O | 98.2 |
| C-N | CC(=O)CC([NH])O + C[C]=O | 99.0 |
| C-C | CC(=O)CC(O)N[C]=O + [CH3] | 90.6 |
| C-H | [CH2]C(=O)CC(O)NC(C)=O + [H] | 96.3 |
| C-H | CC(=O)[CH]C(O)NC(C)=O + [H] | 95.9 |
| C-H | CC(=O)C[C](O)NC(C)=O + [H] | 91.3 |
| O-H | CC(=O)CC([O])NC(C)=O + [H] | 109.9 |
| N-H | CC(=O)CC(O)[N]C(C)=O + [H] | 109.9 |
| C-H | [CH2]C(=O)NC(O)CC(C)=O + [H] | 98.4 |

CC(=O)CC(O)O:

| bond | radicals formed | enthalpy of homolysis (kcal/mol) |
| --- | --- | --- |
| C-C | [CH3] + O=[C]CC(O)O | 86.4 |
| C-C | C[C]=O + [CH2]C(O)O | 86.6 |
| C-C | [CH2]C(C)=O + O[CH]O | 87.5 |
| C-O | CC(=O)C[CH]O + [OH] | 99.1 |
| C-H | [CH2]C(=O)CC(O)O + [H] | 96.3 |
| C-H | CC(=O)[CH]C(O)O + [H] | 96.3 |
| C-H | CC(=O)C[C](O)O + [H] | 94.0 |
| O-H | CC(=O)CC([O])O + [H] | 108.0 |

CC(=O)CC(O)OC(C)=O:

| bond | radicals formed | enthalpy of homolysis (kcal/mol) |
| --- | --- | --- |
| C-C | [CH3] + CC(=O)OC(O)C[C]=O | 85.5 |
| C-C | C[C]=O + [CH2]C(O)OC(C)=O | 85.3 |
| C-C | [CH2]C(C)=O + CC(=O)O[CH]O | 85.4 |
| C-O | CC(=O)C[CH]OC(C)=O + [OH] | 102.9 |
| C-O | CC(=O)C[CH]O + CC([O])=O | 91.2 |
| C-O | CC(=O)CC([O])O + C[C]=O | 100.1 |
| C-C | CC(=O)CC(O)O[C]=O + [CH3] | 95.5 |
| C-H | [CH2]C(=O)CC(O)OC(C)=O + [H] | 96.4 |
| C-H | CC(=O)[CH]C(O)OC(C)=O + [H] | 96.0 |
| C-H | CC(=O)C[C](O)OC(C)=O + [H] | 97.8 |
| O-H | CC(=O)CC([O])OC(C)=O + [H] | 108.7 |
| C-H | [CH2]C(=O)OC(O)CC(C)=O + [H] | 98.7 |

CC(=O)CC(O)S:

| bond | radicals formed | enthalpy of homolysis (kcal/mol) |
| --- | --- | --- |
| C-C | [CH3] + O=[C]CC(O)S | 86.4 |
| C-C | C[C]=O + [CH2]C(O)S | 83.9 |
| C-C | [CH2]C(C)=O + O[CH]S | 79.5 |
| C-O | CC(=O)C[CH]S + [OH] | 92.2 |
| C-S | CC(=O)C[CH]O + [SH] | 70.7 |
| C-H | [CH2]C(=O)CC(O)S + [H] | 96.5 |
| C-H | CC(=O)[CH]C(O)S + [H] | 91.6 |
| C-H | CC(=O)C[C](O)S + [H] | 91.9 |
| O-H | CC(=O)CC([O])S + [H] | 105.3 |
| S-H | CC(=O)CC(O)[S] + [H] | 87.6 |

CC(=O)CC(O)S(C)=O:

| bond | radicals formed | enthalpy of homolysis (kcal/mol) |
| --- | --- | --- |
| C-C | [CH3] + CS(=O)C(O)C[C]=O | 86.1 |
| C-C | C[C]=O + [CH2]C(O)S(C)=O | 84.5 |
| C-C | [CH2]C(C)=O + CS(=O)[CH]O | 81.0 |
| C-O | CC(=O)C[CH]S(C)=O + [OH] | 96.5 |
| C-S | CC(=O)C[CH]O + C[S]=O | 51.8 |
| C-S | CC(=O)CC(O)[S]=O + [CH3] | 56.2 |
| C-H | [CH2]C(=O)CC(O)S(C)=O + [H] | 96.4 |
| C-H | CC(=O)[CH]C(O)S(C)=O + [H] | 92.8 |
| C-H | CC(=O)C[C](O)S(C)=O + [H] | 93.9 |
| C-H | [CH2]S(=O)C(O)CC(C)=O + [H] | 101.9 |